## Heats of reaction (computed, isolated molecules, 298.15 K, from a machine-learned potential, ±4 kJ/mol)

reaction	type	reaction enthalpy (kJ/mol)	Gibbs energy of reaction (kJ/mol)	log10 K
CC(C)c1cccc2ccc(C(N)=O)cc12 + nitric acid, O[N+](=O)[O-] -> CC(C)c1cccc2c([N+](=O)[O-])cc(C(N)=O)cc12 + water, O	nitration of the aromatic ring with nitric acid	-110	-104	18.3
C=C(C)CC(Br)P(C)C + 1,3-butadiene, C=CC=C -> CP(C)C(Br)CC1(C)CC=CCC1	Diels-Alder reaction with 1,3-butadiene	-152	-86	15.1